**Calculated conformers (isolated molecules, atoms numbered as in the SMILES, hydrogens last, ±0.1 kcal/mol)**

**COC(=O)c1ccncc1O**

conformer: shape | ΔE (kcal/mol)
- 1: C1-O2-C3-O4 1°; O2-C3-C5-C6 1°; C9-C10-O11-H18 180°; hydrogen bond O11-H···O4 1.78 Å | 0.00
- 2: C1-O2-C3-O4 0°; O2-C3-C5-C6 180°; C9-C10-O11-H18 180° | 3.14

**COC(=O)c1cnccc1-c1ccccc1**

- 1: C1-O2-C3-O4 5°; O2-C3-C5-C6 -133°; C9-C10-C11-C12 48° | 0.00
- 2: C1-O2-C3-O4 1°; O2-C3-C5-C6 32°; C9-C10-C11-C12 54° | 0.55
- 3: C1-O2-C3-O4 1°; O2-C3-C5-C6 30°; C9-C10-C11-C12 115° | 1.46
- 4: C1-O2-C3-O4 172°; O2-C3-C5-C6 112°; C9-C10-C11-C12 137° | 6.44